## Geometry (computed, gas phase, Å, at the energy minimum)

### C=C[C@@H]1C[C@H]2C[C@]21C(C)(C)C, C11H18

29
C11H18
H -2.4165 -2.6485 2.0187
H 1.2999 0.7239 1.8950
C 0.3626 -0.0278 -0.5655
C 0.8172 2.4160 -0.2272
C 0.9293 0.0369 -1.9586
H 1.3099 0.9959 -2.2727
H 0.5671 2.7120 -1.2452
H -2.7753 -2.3187 0.2354
H -0.1312 -1.8899 1.7167
H 0.0695 1.9371 2.2649
H -1.7820 2.4112 0.5473
C 0.2602 1.0084 1.7247
H 1.2348 -2.7126 -1.5779
H 1.5295 -2.5658 0.1675
H -2.1085 0.6842 0.3704
C 1.7198 -0.6537 -0.8885
H 0.4837 -0.5566 -2.7494
H 0.6139 3.2651 0.4261
C -0.8169 -1.8818 0.8761
C -1.4904 1.5069 0.0104
C -0.0059 1.2113 0.2303
C -2.0684 -2.3052 1.0552
C -0.2630 -1.4440 -0.4355
H 1.8878 2.2074 -0.1799
C 1.1523 -2.0513 -0.7146
H -1.0056 -1.6381 -1.2130
H -0.3831 0.2420 2.1494
H 2.7093 -0.3212 -0.6102
H -1.6998 1.6569 -1.0498

Rotational constants (GHz): 1.419, 1.046, 0.760

### CCNC(=O)[C@@H](CNC(C)=O)OC(C)=O, C9H16N2O4

31
C9H16N2O4
C 1.1762 -2.2048 -1.9584
N 0.4900 -0.6575 2.3258
H -0.6767 1.3708 -4.8327
H 1.7443 -1.4126 -2.4451
H -2.2689 1.4335 -1.7098
N -1.2696 1.4421 -1.6120
C -0.0430 -1.5743 -1.3676
H -1.6208 0.0477 -4.1351
H 1.7935 0.6113 5.2053
C -0.7206 1.3602 -0.2780
H 1.1022 -1.1179 1.6763
O 0.2809 -0.8553 -0.2650
H 0.3118 1.7030 -0.3187
H 0.8818 -2.9507 -2.6877
H -1.7174 -0.5142 0.1334
H 1.3419 -1.5335 3.9858
H 1.0413 1.5090 3.8827
H -2.2073 1.7110 -3.9906
C 1.5990 0.6092 4.1335
C 0.7980 -0.6221 3.7439
H 1.7967 -2.6475 -1.1835
O 0.6767 0.9993 -2.6799
O -1.3215 0.6965 2.4938
O -1.1614 -1.6556 -1.8017
C -0.7498 -0.0468 0.3142
C -0.5483 0.0320 1.8211
C -0.5302 1.1771 -2.7226
H -1.2891 2.0095 0.3837
H -0.1479 -0.6384 4.2816
C -1.3165 1.0862 -4.0038
H 2.5544 0.6326 3.6110

Rotational constants (GHz): 1.048, 0.341, 0.300